Computed bond dissociation enthalpy by substituent (isolated molecules, 298.15 K, from a machine-learned potential, ±0.03 eV)

substituent: molecule | product | bond dissociation enthalpy (eV)
- methyl: CSc1cncc(C)c1 | CSc1[c]ncc(C)c1 + [H] | 4.609
- ethyl: CCc1cncc(SC)c1 | CCc1cn[c]c(SC)c1 + [H] | 4.611
- vinyl: C=Cc1cncc(SC)c1 | C=Cc1cn[c]c(SC)c1 + [H] | 4.614
- cyclopropyl: CSc1cncc(C2CC2)c1 | CSc1[c]ncc(C2CC2)c1 + [H] | 4.616
- benzyl: CSc1cncc(Cc2ccccc2)c1 | CSc1[c]ncc(Cc2ccccc2)c1 + [H] | 4.623
- methoxycarbonyl: COC(=O)c1cncc(SC)c1 | COC(=O)c1cn[c]c(SC)c1 + [H] | 4.635
- aminomethyl: CSc1cncc(CN)c1 | CSc1[c]ncc(CN)c1 + [H] | 4.638
- acetoxy: CSc1cncc(OC(C)=O)c1 | CSc1[c]ncc(OC(C)=O)c1 + [H] | 4.639
- cyano: CSc1cncc(C#N)c1 | CSc1[c]ncc(C#N)c1 + [H] | 4.642
- methylsulfonyl: CSc1cncc(S(C)(=O)=O)c1 | CSc1[c]ncc(S(C)(=O)=O)c1 + [H] | 4.646
- hydroxy: CSc1cncc(O)c1 | CSc1[c]ncc(O)c1 + [H] | 4.661
- acetamido: CSc1cncc(NC(C)=O)c1 | CSc1[c]ncc(NC(C)=O)c1 + [H] | 4.698